Computed enthalpies of isomers of C10H13F3N4O3S3 (gas phase, 298.15 K, machine-learned potential, ±4 kJ/mol):

isomer,ΔH relative to the lowest isomer listed (kJ/mol)
O=S(=O)(Nc1ncns1)[C@@]12CCO[C@@H]1NC[C@H](C(F)(F)F)[C@H]2S,0
CCS[C@@]1(OC(F)(F)F)C[C@@H](C(=O)N(CO)c2nnns2)CS1,57